Vibrations (calculated, isolated molecules, harmonic)

O[C@H]1CO[C@H](C(F)(F)F)c2[nH]ncc21, C7H7F3N2O2

Frequencies (harmonic, cm-1): 51, 63, 115, 162, 169, 245, 264, 288, 306, 317, 331, 462, 475, 483, 534, 543, 567, 596, 651, 684, 720, 724, 851, 886, 903, 966, 1009, 1026, 1062, 1100, 1119, 1149, 1174, 1201, 1224, 1236, 1254, 1281, 1301, 1324, 1338, 1357, 1389, 1403, 1423, 1440, 1459, 1500, 1545, 1632, 2996, 3000, 3080, 3143, 3261, 3678, 3818
Zero-point energy: 4.109 eV
Entropy at 298.15 K (vibrations below 60 cm^-1 counted as 60): 444.0 J/(mol K)
Rotational constants (GHz): 1.133, 0.579, 0.422

O=C(OCCc1ccccc1)c1cccc(Br)c1, C15H13BrO2

Frequencies (harmonic, cm-1): 10, 14, 31, 55, 78, 102, 140, 150, 189, 239, 261, 305, 340, 354, 362, 411, 424, 447, 492, 501, 511, 584, 629, 660, 686, 711, 731, 762, 764, 780, 824, 852, 859, 881, 924, 928, 947, 977, 988, 1005, 1005, 1014, 1018, 1026, 1050, 1069, 1093, 1111, 1113, 1152, 1173, 1182, 1199, 1229, 1239, 1287, 1299, 1324, 1332, 1334, 1361, 1377, 1418, 1447, 1486, 1492, 1496, 1511, 1534, 1618, 1633, 1642, 1655, 1775, 3052, 3080, 3110, 3144, 3165, 3166, 3185, 3195, 3196, 3207, 3212, 3219, 3227
Zero-point energy: 6.619 eV
Entropy at 298.15 K (vibrations below 60 cm^-1 counted as 60): 538.2 J/(mol K)
Rotational constants (GHz): 0.426, 0.212, 0.156

CC(=O)/C(Cc1ccc(C)cc1)=N/O, C11H13NO2

Frequencies (harmonic, cm-1): 19, 29, 45, 66, 75, 119, 143, 198, 226, 244, 324, 337, 389, 405, 415, 424, 467, 496, 513, 557, 611, 651, 654, 717, 774, 784, 833, 856, 861, 925, 969, 981, 989, 996, 1013, 1043, 1048, 1065, 1112, 1134, 1203, 1204, 1224, 1244, 1317, 1325, 1344, 1352, 1398, 1417, 1417, 1446, 1471, 1478, 1478, 1496, 1502, 1554, 1623, 1663, 1682, 1746, 3038, 3060, 3082, 3104, 3126, 3135, 3140, 3169, 3170, 3171, 3192, 3193, 3831
Zero-point energy: 5.982 eV
Entropy at 298.15 K (vibrations below 60 cm^-1 counted as 60): 500.3 J/(mol K)
Rotational constants (GHz): 1.201, 0.410, 0.345